Computed reaction thermochemistry (isolated molecules, 298.15 K, ±0.03 eV):

reaction	reaction enthalpy (eV)
CCc1ccncc1-c1ccccc1 + chlorine, ClCl = CCc1cc(Cl)ncc1-c1ccccc1 + hydrogen chloride, Cl	-1.351
CCc1ccncc1-c1ccccc1 + chlorine, ClCl = CCc1ccnc(Cl)c1-c1ccccc1 + hydrogen chloride, Cl	-1.311
CCc1ccncc1-c1ccccc1 + chlorine, ClCl = CC(Cl)c1ccncc1-c1ccccc1 + hydrogen chloride, Cl	-1.290
CCc1ccncc1-c1ccccc1 + methane, C = ethane, CC + Cc1ccncc1-c1ccccc1	0.103
CCc1ccncc1-c1ccccc1 + nitric acid, O[N+](=O)[O-] = CCc1ccnc([N+](=O)[O-])c1-c1ccccc1 + water, O	-1.179
CCc1ccncc1-c1ccccc1 + chlorine, ClCl = ClCCc1ccncc1-c1ccccc1 + hydrogen chloride, Cl	-1.239
CCc1ccncc1-c1ccccc1 + nitric acid, O[N+](=O)[O-] = CCc1ccncc1-c1ccccc1[N+](=O)[O-] + water, O	-1.177
CCc1ccncc1C(=O)O = CCc1ccncc1 + carbon dioxide, O=C=O	-0.267
CCc1ccncc1C(=O)O + methylamine, CN = CCc1ccncc1C(=O)NC + water, O	-0.303
CCc1ccncc1C(=O)O + methane, C = CCc1ccncc1C + formic acid, O=CO	0.339
CCc1ccncc1C(=O)O + nitric acid, O[N+](=O)[O-] = CCc1ccnc([N+](=O)[O-])c1C(=O)O + water, O	-1.039
CCc1ccncc1C(=O)O + chlorine, ClCl = CCc1ccnc(Cl)c1C(=O)O + hydrogen chloride, Cl	-1.157
CCc1ccncc1C(=O)O + nitric acid, O[N+](=O)[O-] = CCc1c(C(=O)O)cncc1[N+](=O)[O-] + water, O	-1.048
CCc1ccncc1C(=O)O + chlorine, ClCl = O=C(O)c1cnccc1CCCl + hydrogen chloride, Cl	-1.253
CCc1ccncc1C(=O)O + methanol, CO = CCc1ccncc1C(=O)OC + water, O	-0.218
CCc1ccncc1C(=O)OC + nitric acid, O[N+](=O)[O-] = CCc1c(C(=O)OC)cncc1[N+](=O)[O-] + water, O	-1.056
CCc1ccncc1C(=O)OC + methane, C = CCc1ccncc1C + methyl formate, COC=O	0.339
CCc1ccncc1C(=O)OC + chlorine, ClCl = CCc1ccncc1C(=O)OCCl + hydrogen chloride, Cl	-1.207
CCc1ccncc1C(=O)OC + chlorine, ClCl = COC(=O)c1cnccc1C(C)Cl + hydrogen chloride, Cl	-1.267
CCc1ccncc1C(=O)OC + chlorine, ClCl = CCc1ccnc(Cl)c1C(=O)OC + hydrogen chloride, Cl	-1.192
CCc1ccncc1C(=O)OC + water, O = CCc1ccncc1C(=O)O + methanol, CO	0.218
CCc1ccncc1C(=O)OC + nitric acid, O[N+](=O)[O-] = CCc1cc([N+](=O)[O-])ncc1C(=O)OC + water, O	-1.219
CCc1ccncc1C(=O)OC + chlorine, ClCl = CCc1cc(Cl)ncc1C(=O)OC + hydrogen chloride, Cl	-1.340
CCc1ccncc1C(F)(F)F + chlorine, ClCl = CCc1cc(Cl)ncc1C(F)(F)F + hydrogen chloride, Cl	-1.321
CCc1ccncc1C(F)(F)F + methane, C = ethane, CC + Cc1ccncc1C(F)(F)F	0.097
CCc1ccncc1C(F)(F)F + nitric acid, O[N+](=O)[O-] = CCc1ccnc([N+](=O)[O-])c1C(F)(F)F + water, O	-0.910
CCc1ccncc1C(F)(F)F + chlorine, ClCl = CCc1c(Cl)cncc1C(F)(F)F + hydrogen chloride, Cl	-1.220
CCc1ccncc1C(F)(F)F + chlorine, ClCl = FC(F)(F)c1cnccc1CCCl + hydrogen chloride, Cl	-1.207
CCc1ccncc1C(F)(F)F + nitric acid, O[N+](=O)[O-] = CCc1c([N+](=O)[O-])cncc1C(F)(F)F + water, O	-1.030
CCc1ccncc1C(F)(F)F + chlorine, ClCl = CC(Cl)c1ccncc1C(F)(F)F + hydrogen chloride, Cl	-1.226
CCc1ccncc1C(N)=O + chlorine, ClCl = CCc1ccnc(Cl)c1C(N)=O + hydrogen chloride, Cl	-1.262
CCc1ccncc1C(N)=O + chlorine, ClCl = CC(Cl)c1ccncc1C(N)=O + hydrogen chloride, Cl	-1.285
CCc1ccncc1C(N)=O + water, O = CCc1ccncc1C(=O)O + ammonia, N	0.042
CCc1ccncc1C(N)=O + methane, C = ethane, CC + Cc1ccncc1C(N)=O	0.114
CCc1ccncc1C(N)=O + chlorine, ClCl = NC(=O)c1cnccc1CCCl + hydrogen chloride, Cl	-1.265
CCc1ccncc1C(N)=O + nitric acid, O[N+](=O)[O-] = CCc1ccnc([N+](=O)[O-])c1C(N)=O + water, O	-1.116
CCc1ccncc1C(N)=O + methane, C = CCc1ccncc1C + formamide, NC=O	0.309
CCc1ccncc1C(N)=O + nitric acid, O[N+](=O)[O-] = CCc1cc([N+](=O)[O-])ncc1C(N)=O + water, O	-1.224
CCc1ccncc1C1CC1 + nitric acid, O[N+](=O)[O-] = CCc1ccnc([N+](=O)[O-])c1C1CC1 + water, O	-1.202
CCc1ccncc1C1CC1 + chlorine, ClCl = CCc1c(Cl)cncc1C1CC1 + hydrogen chloride, Cl	-1.271
CCc1ccncc1C1CC1 + hydrogen, [H][H] = CCc1ccncc1C(C)C	-1.565
CCc1ccncc1C1CC1 + chlorine, ClCl = CC(Cl)c1ccncc1C1CC1 + hydrogen chloride, Cl	-1.271
CCc1ccncc1C1CC1 + hydrogen, [H][H] = CCCc1cnccc1CC	-1.571
CCc1ccncc1C1CC1 + nitric acid, O[N+](=O)[O-] = CCc1cc([N+](=O)[O-])ncc1C1CC1 + water, O	-1.292
CCc1ccncc1C1CC1 + chlorine, ClCl = CCc1ccnc(Cl)c1C1CC1 + hydrogen chloride, Cl	-1.275
CCc1ccncc1C1CC1 + chlorine, ClCl = CCc1ccncc1C1(Cl)CC1 + hydrogen chloride, Cl	-1.259
CCc1ccncc1C=O + methylamine, CN = CCc1ccncc1C=NC + water, O	-0.226
CCc1ccncc1C=O + chlorine, ClCl = CCc1cc(Cl)ncc1C=O + hydrogen chloride, Cl	-1.333
CCc1ccncc1C=O + hydroxylamine, NO = CCc1ccncc1C=NO + water, O	-0.541
CCc1ccncc1C=O + hydrogen, [H][H] = CCc1ccncc1CO	-0.653
CCc1ccncc1C=O + nitric acid, O[N+](=O)[O-] = CCc1cc([N+](=O)[O-])ncc1C=O + water, O	-1.185
CCc1ccncc1C=O + water, O = CCc1ccncc1C(O)O	-0.143
CCc1ccncc1C=O + chlorine, ClCl = CC(Cl)c1ccncc1C=O + hydrogen chloride, Cl	-1.258
CCc1ccncc1C=O + nitric acid, O[N+](=O)[O-] = CCc1ccnc([N+](=O)[O-])c1C=O + water, O	-1.031
CCc1ccncc1CC + methane, C = ethane, CC + CCc1cnccc1C	0.099
CCc1ccncc1CC + chlorine, ClCl = CCc1ccnc(Cl)c1CC + hydrogen chloride, Cl	-1.358
CCc1ccncc1CC + chlorine, ClCl = CCc1cncc(Cl)c1CC + hydrogen chloride, Cl	-1.271
CCc1ccncc1CC + chlorine, ClCl = CCc1ccncc1C(C)Cl + hydrogen chloride, Cl	-1.250
CCc1ccncc1CC + nitric acid, O[N+](=O)[O-] = CCc1ccnc([N+](=O)[O-])c1CC + water, O	-1.222
CCc1ccncc1CC + nitric acid, O[N+](=O)[O-] = CCc1cncc([N+](=O)[O-])c1CC + water, O	-1.163
CCc1ccncc1CC + chlorine, ClCl = CCc1ccncc1CCCl + hydrogen chloride, Cl	-1.244